**Reaction thermochemistry, computed (gas phase, 298.15 K, machine-learned potential, ±0.03 eV)**

reaction: type, heat of reaction (eV), ΔG (eV), log10 K
NCCN + NCCNC(=O)O ⇌ NCCNC(=O)NCCN + O (water): reverse of the hydrolysis of the C(=O)-N bond, -0.192, -0.111, 1.9
CCNC(=O)NCCN + CN (methylamine) ⇌ NCCNC(=O)NCCN + C (methane): reverse of the exchange of groups with methane, -0.283, -0.192, 3.2
CCN (ethylamine) + CNC(=O)NCCN ⇌ NCCNC(=O)NCCN + C (methane): reverse of the exchange of groups with methane, -0.270, -0.171, 2.9
NCCNC(=O)NC(Cl)CN + Cl (hydrogen chloride) ⇌ NCCNC(=O)NCCN + ClCl (chlorine): reverse of the chlorination of a saturated carbon, 1.457, 1.446, -24.4
NCCNC(=O)NCC(N)Cl + Cl (hydrogen chloride) ⇌ NCCNC(=O)NCCN + ClCl (chlorine): reverse of the chlorination of a saturated carbon, 1.468, 1.432, -24.2
NCCNC(=O)O + NCCO (ethanolamine) ⇌ NCCNC(=O)NCCO + O (water): reverse of the hydrolysis of the C(=O)-N bond, -0.266, -0.105, 1.8
C=CNC(=O)NCCN + O (water) ⇌ NCCNC(=O)NCCO: reverse of the loss of water, -0.397, 0.161, -2.7
NCCN + O=C(O)NCCO ⇌ NCCNC(=O)NCCO + O (water): reverse of the hydrolysis of the C(=O)-N bond, -0.340, -0.188, 3.2
NCCNC(=O)NC(Cl)CO + Cl (hydrogen chloride) ⇌ NCCNC(=O)NCCO + ClCl (chlorine): reverse of the chlorination of a saturated carbon, 1.259, 1.324, -22.4
NCCNC(=O)NCC=O + [H][H] (hydrogen) ⇌ NCCNC(=O)NCCO: reverse of the loss of hydrogen from the alcohol, -0.866, -0.428, 7.2
NCCNC(=O)NCC(O)Cl + Cl (hydrogen chloride) ⇌ NCCNC(=O)NCCO + ClCl (chlorine): reverse of the chlorination of a saturated carbon, 1.409, 1.460, -24.7
CCNC(=O)NCCO + CN (methylamine) ⇌ NCCNC(=O)NCCO + C (methane): reverse of the exchange of groups with methane, -0.381, -0.189, 3.2
CCO (ethanol) + CNC(=O)NCCN ⇌ NCCNC(=O)NCCO + C (methane): reverse of the exchange of groups with methane, -0.398, -0.209, 3.5
CCN (ethylamine) + CNC(=O)NCCl ⇌ NCCNC(=O)NCCl + C (methane): reverse of the exchange of groups with methane, -0.288, -0.191, 3.2
NC(Cl)CNC(=O)NCCl + Cl (hydrogen chloride) ⇌ NCCNC(=O)NCCl + ClCl (chlorine): reverse of the chlorination of a saturated carbon, 1.528, 1.487, -25.1
NCCN + O=C(O)NCCl ⇌ NCCNC(=O)NCCl + O (water): reverse of the hydrolysis of the C(=O)-N bond, -0.251, -0.195, 3.3
NCCNC(=O)NC(Cl)Cl + Cl (hydrogen chloride) ⇌ NCCNC(=O)NCCl + ClCl (chlorine): reverse of the chlorination of a saturated carbon, 1.127, 1.094, -18.5
NCCNC(=O)NCO + Cl (hydrogen chloride) ⇌ NCCNC(=O)NCCl + O (water): reverse of the exchange of chlorine for hydroxyl, -0.029, -0.078, 1.3
NCCNC(=O)O + NCCl ⇌ NCCNC(=O)NCCl + O (water): reverse of the hydrolysis of the C(=O)-N bond, -0.014, 0.044, -0.7
CCNC(=O)NCCl + CN (methylamine) ⇌ NCCNC(=O)NCCl + C (methane): reverse of the exchange of groups with methane, -0.283, -0.177, 3.0
NCCNC(=O)O + NCF ⇌ NCCNC(=O)NCF + O (water): reverse of the hydrolysis of the C(=O)-N bond, 0.012, 0.066, -1.1
NCCNC(=O)NC(F)Cl + Cl (hydrogen chloride) ⇌ NCCNC(=O)NCF + ClCl (chlorine): reverse of the chlorination of a saturated carbon, 1.288, 1.263, -21.3
CCN (ethylamine) + CNC(=O)NCF ⇌ NCCNC(=O)NCF + C (methane): reverse of the exchange of groups with methane, -0.279, -0.175, 3.0
NC(Cl)CNC(=O)NCF + Cl (hydrogen chloride) ⇌ NCCNC(=O)NCF + ClCl (chlorine): reverse of the chlorination of a saturated carbon, 1.497, 1.475, -24.9
NCCN + O=C(O)NCF ⇌ NCCNC(=O)NCF + O (water): reverse of the hydrolysis of the C(=O)-N bond, -0.236, -0.181, 3.1
CCNC(=O)NCF + CN (methylamine) ⇌ NCCNC(=O)NCF + C (methane): reverse of the exchange of groups with methane, -0.270, -0.182, 3.1
NCCN + NCNC(=O)O ⇌ NCCNC(=O)NCN + O (water): reverse of the hydrolysis of the C(=O)-N bond, -0.149, -0.066, 1.1
CCN (ethylamine) + CNC(=O)NCN ⇌ NCCNC(=O)NCN + C (methane): reverse of the exchange of groups with methane, -0.223, -0.096, 1.6
NCCNC(=O)O + NCN ⇌ NCCNC(=O)NCN + O (water): reverse of the hydrolysis of the C(=O)-N bond, -0.127, -0.061, 1.0
NCCNC(=O)NC(N)Cl + Cl (hydrogen chloride) ⇌ NCCNC(=O)NCN + ClCl (chlorine): reverse of the chlorination of a saturated carbon, 1.437, 1.428, -24.1
NCNC(=O)NC(Cl)CN + Cl (hydrogen chloride) ⇌ NCCNC(=O)NCN + ClCl (chlorine): reverse of the chlorination of a saturated carbon, 1.437, 1.409, -23.8
CCNC(=O)NCN + CN (methylamine) ⇌ NCCNC(=O)NCN + C (methane): reverse of the exchange of groups with methane, -0.227, -0.131, 2.2
NCCNC(=O)NC=O + [H][H] (hydrogen) ⇌ NCCNC(=O)NCO: reverse of the loss of hydrogen from the alcohol, -0.312, 0.069, -1.2
CCNC(=O)NCO + CN (methylamine) ⇌ NCCNC(=O)NCO + C (methane): reverse of the exchange of groups with methane, -0.276, -0.173, 2.9
NCCNC(=O)O + NCO ⇌ NCCNC(=O)NCO + O (water): reverse of the hydrolysis of the C(=O)-N bond, -0.208, -0.124, 2.1
CCN (ethylamine) + CNC(=O)NCO ⇌ NCCNC(=O)NCO + C (methane): reverse of the exchange of groups with methane, -0.287, -0.169, 2.9
NCCNC(=O)NC(O)Cl + Cl (hydrogen chloride) ⇌ NCCNC(=O)NCO + ClCl (chlorine): reverse of the chlorination of a saturated carbon, 1.386, 1.353, -22.9
NCCN + O=C(O)NCO ⇌ NCCNC(=O)NCO + O (water): reverse of the hydrolysis of the C(=O)-N bond, -0.265, -0.196, 3.3
NC(Cl)CNC(=O)NCO + Cl (hydrogen chloride) ⇌ NCCNC(=O)NCO + ClCl (chlorine): reverse of the chlorination of a saturated carbon, 1.537, 1.509, -25.5
CCNC(=O)NCS + CN (methylamine) ⇌ NCCNC(=O)NCS + C (methane): reverse of the exchange of groups with methane, -0.193, -0.100, 1.7
NC(Cl)CNC(=O)NCS + Cl (hydrogen chloride) ⇌ NCCNC(=O)NCS + ClCl (chlorine): reverse of the chlorination of a saturated carbon, 1.503, 1.490, -25.2
NCCNC(=O)O + NCS ⇌ NCCNC(=O)NCS + O (water): reverse of the hydrolysis of the C(=O)-N bond, -0.081, -0.008, 0.1
CCN (ethylamine) + CNC(=O)NCS ⇌ NCCNC(=O)NCS + C (methane): reverse of the exchange of groups with methane, -0.205, -0.095, 1.6
NCCN + O=C(O)NCS ⇌ NCCNC(=O)NCS + O (water): reverse of the hydrolysis of the C(=O)-N bond, -0.170, -0.111, 1.9
NCCNC(=O)NC(S)Cl + Cl (hydrogen chloride) ⇌ NCCNC(=O)NCS + ClCl (chlorine): reverse of the chlorination of a saturated carbon, 1.250, 1.234, -20.9
NCC(N)=O + NCNC(=O)O ⇌ NCNC(=O)NCC(N)=O + O (water): reverse of the hydrolysis of the C(=O)-N bond, -0.176, -0.062, 1.0
NCNC(=O)NC(Cl)C(N)=O + Cl (hydrogen chloride) ⇌ NCNC(=O)NCC(N)=O + ClCl (chlorine): reverse of the chlorination of a saturated carbon, 1.206, 1.205, -20.4
CCNC(=O)NCN + NC=O (formamide) ⇌ NCNC(=O)NCC(N)=O + C (methane): reverse of the exchange of groups with methane, -0.461, -0.328, 5.5
NC(=O)CNC(=O)NC(N)Cl + Cl (hydrogen chloride) ⇌ NCNC(=O)NCC(N)=O + ClCl (chlorine): reverse of the chlorination of a saturated carbon, 1.382, 1.367, -23.1
NC(=O)CNC(=O)O + NCN ⇌ NCNC(=O)NCC(N)=O + O (water): reverse of the hydrolysis of the C(=O)-N bond, -0.241, -0.170, 2.9
CC(N)=O (acetamide) + CNC(=O)NCN ⇌ NCNC(=O)NCC(N)=O + C (methane): reverse of the exchange of groups with methane, -0.283, -0.077, 1.3